Conformers of N#CCC(=O)Nc1cccc(C=O)c1 (calculated, isolated molecules, atoms numbered as in the SMILES, hydrogens last, ±0.1 kcal/mol):

conformer	shape	relative energy (kcal/mol)
1	C2-C3-C4-O5 178°; C3-C4-N6-C7 -179°; C4-N6-C7-C8 1°; C10-C11-C12-O13 180°	0.00
2	C2-C3-C4-O5 179°; C3-C4-N6-C7 -180°; C4-N6-C7-C8 -180°; C10-C11-C12-O13 180°	0.78
3	C2-C3-C4-O5 35°; C3-C4-N6-C7 -176°; C4-N6-C7-C8 179°; C10-C11-C12-O13 0°	4.07